Conformers, calculated (gas phase, atoms numbered as in the SMILES, hydrogens last, ±0.1 kcal/mol):

C/N=C(/Cc1ccc(OC)cc1)P(C)C

{"conformer": "1", "shape": "N2-C3-C4-C5 98°; C3-C4-C5-C6 130°; C7-C8-O9-C10 -2°; N2-C3-P13-C14 179°", "relative_energy_kcal_per_mol": 0.00}
{"conformer": "2", "shape": "N2-C3-C4-C5 99°; C3-C4-C5-C6 -50°; C7-C8-O9-C10 -1°; N2-C3-P13-C14 179°", "relative_energy_kcal_per_mol": 0.00}
{"conformer": "3", "shape": "N2-C3-C4-C5 -102°; C3-C4-C5-C6 -136°; C7-C8-O9-C10 0°; N2-C3-P13-C14 76°", "relative_energy_kcal_per_mol": 0.00}
{"conformer": "4", "shape": "N2-C3-C4-C5 107°; C3-C4-C5-C6 139°; C7-C8-O9-C10 180°; N2-C3-P13-C14 73°", "relative_energy_kcal_per_mol": 0.37}
{"conformer": "5", "shape": "N2-C3-C4-C5 -108°; C3-C4-C5-C6 -137°; C7-C8-O9-C10 0°; N2-C3-P13-C14 -74°", "relative_energy_kcal_per_mol": 0.48}

C/N=C(\Cc1ccc(OC)cc1)P(C)C

{"conformer": "1", "shape": "N2-C3-C4-C5 88°; C3-C4-C5-C6 -23°; C7-C8-O9-C10 0°; N2-C3-P13-C14 -128°", "relative_energy_kcal_per_mol": 0.00}
{"conformer": "2", "shape": "N2-C3-C4-C5 89°; C3-C4-C5-C6 148°; C7-C8-O9-C10 -1°; N2-C3-P13-C14 -126°", "relative_energy_kcal_per_mol": 0.14}
{"conformer": "3", "shape": "N2-C3-C4-C5 89°; C3-C4-C5-C6 155°; C7-C8-O9-C10 0°; N2-C3-P13-C14 -129°", "relative_energy_kcal_per_mol": 0.17}
{"conformer": "4", "shape": "N2-C3-C4-C5 67°; C3-C4-C5-C6 49°; C7-C8-O9-C10 179°; N2-C3-P13-C14 16°", "relative_energy_kcal_per_mol": 0.45}

FC(F)(F)O[C@@H](Cl)CCC1CCC1

{"conformer": "1", "shape": "F1-C2-O5-C6 -57°; C2-O5-C6-Cl7 95°; O5-C6-C8-C9 65°; C6-C8-C9-C10 175°; C8-C9-C10-C11 -174°", "relative_energy_kcal_per_mol": 0.00}
{"conformer": "2", "shape": "F1-C2-O5-C6 -178°; C2-O5-C6-Cl7 94°; O5-C6-C8-C9 177°; C6-C8-C9-C10 -177°; C8-C9-C10-C11 -67°", "relative_energy_kcal_per_mol": 0.27}
{"conformer": "3", "shape": "F1-C2-O5-C6 64°; C2-O5-C6-Cl7 93°; O5-C6-C8-C9 -57°; C6-C8-C9-C10 -180°; C8-C9-C10-C11 172°", "relative_energy_kcal_per_mol": 0.41}
{"conformer": "4", "shape": "F1-C2-O5-C6 -58°; C2-O5-C6-Cl7 94°; O5-C6-C8-C9 65°; C6-C8-C9-C10 -179°; C8-C9-C10-C11 75°", "relative_energy_kcal_per_mol": 0.76}
{"conformer": "5", "shape": "F1-C2-O5-C6 -58°; C2-O5-C6-Cl7 95°; O5-C6-C8-C9 64°; C6-C8-C9-C10 176°; C8-C9-C10-C11 -175°", "relative_energy_kcal_per_mol": 0.83}

CC/C(=N/C)C1CCC1

{"conformer": "1", "shape": "C1-C2-C3-N4 -6°; C2-C3-C6-C7 115°", "relative_energy_kcal_per_mol": 0.00}
{"conformer": "2", "shape": "C1-C2-C3-N4 -111°; C2-C3-C6-C7 119°", "relative_energy_kcal_per_mol": 0.47}
{"conformer": "3", "shape": "C1-C2-C3-N4 1°; C2-C3-C6-C7 122°", "relative_energy_kcal_per_mol": 2.98}
{"conformer": "4", "shape": "C1-C2-C3-N4 110°; C2-C3-C6-C7 119°", "relative_energy_kcal_per_mol": 3.36}

C=CCC[C@@H](C=C)B(O)O

{"conformer": "1", "shape": "C1-C2-C3-C4 119°; C2-C3-C4-C5 178°; C3-C4-C5-C6 63°; C4-C5-C6-C7 -137°; C4-C5-B8-O9 -153°", "relative_energy_kcal_per_mol": 0.00}
{"conformer": "2", "shape": "C1-C2-C3-C4 110°; C2-C3-C4-C5 58°; C3-C4-C5-C6 63°; C4-C5-C6-C7 24°; C4-C5-B8-O9 -25°", "relative_energy_kcal_per_mol": 3.67}
{"conformer": "3", "shape": "C1-C2-C3-C4 -116°; C2-C3-C4-C5 66°; C3-C4-C5-C6 170°; C4-C5-C6-C7 -128°; C4-C5-B8-O9 139°", "relative_energy_kcal_per_mol": 4.11}
{"conformer": "4", "shape": "C1-C2-C3-C4 117°; C2-C3-C4-C5 -65°; C3-C4-C5-C6 177°; C4-C5-C6-C7 -125°; C4-C5-B8-O9 135°", "relative_energy_kcal_per_mol": 4.44}

CC(C)CC#CCC=O

{"conformer": "1", "shape": "C1-C2-C4-C5 -175°; C6-C7-C8-O9 137°", "relative_energy_kcal_per_mol": 0.00}
{"conformer": "2", "shape": "C1-C2-C4-C5 61°; C6-C7-C8-O9 -137°", "relative_energy_kcal_per_mol": 0.05}
{"conformer": "3", "shape": "C1-C2-C4-C5 62°; C6-C7-C8-O9 138°", "relative_energy_kcal_per_mol": 0.09}
{"conformer": "4", "shape": "C1-C2-C4-C5 61°; C6-C7-C8-O9 138°", "relative_energy_kcal_per_mol": 0.11}
{"conformer": "5", "shape": "C1-C2-C4-C5 62°; C6-C7-C8-O9 137°", "relative_energy_kcal_per_mol": 0.12}